Enthalpies of isomers of C9H17NO3Si (computed, isolated molecules, 298.15 K, ±1 kJ/mol)

isomer	ΔH relative to the lowest isomer listed (kJ/mol)
CC(=O)N[C@H]1C(=O)OC[C@@H]1[Si](C)(C)C	0.0
CC(=O)N[C@H]1C(=O)OC[C@H]1[Si](C)(C)C	5.0